# Geometry, calculated (isolated molecules, Å, at the energy minimum)

31
C10H16BrNO3
C 2.544 0.017 -2.318
C 0.610 -1.004 1.559
C 0.818 1.302 0.491
O 0.720 -3.397 1.564
N 2.236 1.219 0.166
Br 0.624 2.168 2.235
C -2.062 1.047 0.054
O -1.300 -2.492 1.451
H 0.752 1.038 -1.927
H 1.690 -1.086 1.488
C -3.520 0.698 0.230
H -1.860 2.058 0.413
H -4.143 1.413 -0.306
C 0.164 -0.783 -0.966
H -3.725 -0.299 -0.156
O -1.301 0.119 0.822
H 0.510 -1.808 -0.836
H -1.654 -1.592 1.350
C 2.368 0.183 -0.829
H -3.791 0.727 1.283
H -1.777 0.991 -1.000
H 2.751 0.857 -2.965
H 2.617 2.124 -0.066
H 0.274 1.988 -0.157
H -0.825 -0.824 -1.421
C 1.162 0.058 -1.707
C 0.039 -2.409 1.521
H 0.369 -0.561 2.526
H 3.031 -0.905 -2.600
H 2.614 -0.764 -0.360
C 0.065 -0.085 0.463

Structure: CCO[C@@]1(CC(=O)O)C[C@@H]2C[C@H]2N[C@@H]1Br

31
C10H16BrNO3
C 2.443 -0.654 0.699
H -1.527 1.838 0.114
H 0.751 1.402 1.550
H -1.999 0.619 -1.931
O -1.144 2.723 -0.038
C 1.433 -0.645 1.793
H 0.979 -1.625 1.864
H -3.975 0.544 -0.399
O -1.450 0.050 -0.006
H 2.516 -1.667 -1.152
C 2.893 -0.820 2.132
H 1.561 1.161 -1.032
C 0.066 2.578 -0.597
H 0.360 -1.364 -1.633
Br -0.543 -2.841 0.118
H -4.187 -0.535 -1.781
H 0.105 0.969 -1.976
H 3.509 -0.003 2.479
H -3.738 -1.198 -0.201
H 3.130 -1.788 2.547
C -3.603 -0.359 -0.880
H -0.510 0.289 2.099
C -2.144 -0.210 -1.233
C 0.477 1.159 -0.967
C 0.571 -1.294 -0.571
O 0.769 3.524 -0.820
C -0.023 0.060 -0.012
C 0.382 0.379 1.480
H 2.709 0.347 0.370
H -1.770 -1.126 -1.688
N 1.958 -1.514 -0.328

Structure: CCO[C@@]1(CC(=O)O)C[C@@H]2C[C@H]2N[C@H]1Br

42
C14H20N2O6
H -0.956 -1.817 1.027
H 0.475 2.860 2.603
H 0.154 2.884 -2.005
H 3.775 -1.534 0.637
H -4.695 2.010 1.832
H 2.866 -0.787 1.949
H 0.135 1.850 3.991
O 0.452 0.343 1.882
O 2.320 -2.850 -3.321
H -1.608 -1.710 -2.093
C -0.237 2.238 -2.789
C -1.069 -0.871 0.501
C -0.650 -1.980 -1.653
C -1.552 2.187 2.719
N -1.682 1.104 1.869
H -0.479 3.513 3.948
H 1.235 0.691 -2.489
H -1.320 2.341 -2.810
C -2.804 2.726 2.823
C 1.327 -1.009 -0.443
H 0.164 2.570 -3.746
O 0.241 -2.229 -2.732
O 2.069 -1.439 -1.596
H 1.730 -0.029 -0.198
C -3.637 1.915 2.013
O 1.033 -2.986 0.887
C -0.279 2.626 3.352
H -0.221 0.149 -3.324
H -2.100 -0.751 0.185
C 1.699 -1.995 0.667
H 1.475 -3.421 -1.605
C 0.150 0.802 -2.533
H -0.764 -2.889 -1.055
C 2.989 -1.703 1.372
H 3.253 -2.528 2.026
N -2.970 0.942 1.436
C 1.515 -2.550 -2.265
O -0.437 0.441 -1.284
C -0.676 0.222 1.456
H 2.339 -2.076 -3.893
C -0.177 -0.849 -0.743
H -3.079 3.589 3.403

Structure: CCO[C@@]1(CC(=O)n2nccc2C)CO[C@@H](O)O[C@@H]1C(C)=O

42
C14H20N2O6
C 4.370 -2.009 -0.754
H -1.457 -1.027 -1.514
C -1.812 -0.955 -0.483
H -2.972 -0.638 4.326
O -4.204 1.609 -0.831
O 1.289 1.992 0.775
H 5.441 -1.718 -2.707
O 0.658 -0.213 -2.226
N 2.551 -1.121 -1.382
H 0.212 3.403 2.559
C -0.558 2.901 1.983
C -2.205 -0.405 2.338
H 3.849 -0.496 -4.462
H -2.695 0.551 2.148
C -2.008 -0.632 3.817
C -0.747 -0.243 0.348
H -1.162 2.264 2.629
C 0.088 2.063 0.923
H 0.559 -1.939 0.302
H 5.069 -2.495 -0.094
O -0.904 -0.426 1.753
H -2.557 1.127 -1.856
H 1.325 -0.481 0.842
N 3.166 -1.716 -0.317
C -0.798 1.256 -0.010
H 2.154 -0.967 -4.240
C 3.376 -1.043 -2.487
H 2.696 0.599 -3.676
H -1.393 0.156 4.248
C 1.225 -0.680 -1.265
H -2.829 -1.189 1.907
H -1.978 -1.957 -0.091
H -4.590 1.432 0.033
C -2.964 1.046 -0.842
O -3.071 -0.292 -0.457
H -1.234 3.622 1.527
C 2.993 -0.441 -3.793
H -0.414 1.387 -1.025
C 4.559 -1.610 -2.101
O -2.136 1.738 0.058
H -1.515 -1.585 3.995
C 0.626 -0.867 0.104

Structure: CCO[C@@]1(CC(=O)n2nccc2C)CO[C@@H](O)O[C@H]1C(C)=O